Fish of single atoms of C, C15, calculated:

Start (Å):
C 4.25 0.06 0.04
C 2.86 0.71 -0.04
C 1.56 1.38 -0.03
C 0.31 2.03 -0.00
C -0.97 1.34 0.02
C -2.15 0.36 0.03
C -3.27 -0.58 -0.09
C -4.19 -1.58 -0.06
C -4.26 -0.02 -0.03
C -4.26 1.61 0.04
C -3.24 0.71 0.02
C -0.95 -1.26 0.07
C 0.22 -1.92 -0.02
C 1.54 -1.31 -0.01
C 3.01 -0.62 -0.04

Relaxed: C15
Energy released: 523 kcal/mol, ±2%

Relaxed positions (Å):
C (1.36, -2.43, 0.08); C (0.54, -1.39, 0.06); C (-0.22, -0.42, 0.03); C (-1.06, 0.63, 0.00); C (-1.82, 1.58, -0.03); C (-2.70, 2.68, -0.08); C (-4.10, 2.67, -0.16); C (-5.08, 3.56, -0.22); C (-4.26, 4.61, -0.17); C (-3.06, 5.19, -0.10); C (-2.40, 4.04, -0.06); C (4.49, -6.49, 0.15); C (3.70, -5.46, 0.14); C (2.92, -4.44, 0.12); C (2.13, -3.41, 0.10)

Fish of single atoms of Cl, Cl14:

Start (Å):
Cl (4.61, 1.05, 0.07); Cl (2.46, 2.05, 0.08); Cl (0.38, 3.18, 0.03); Cl (-1.55, 2.09, -0.05); Cl (-3.31, 0.48, -0.10); Cl (-5.16, -1.24, -0.05); Cl (-6.69, -2.34, 0.03); Cl (-6.76, -0.03, -0.08); Cl (-6.64, 2.33, 0.05); Cl (-5.07, 1.06, -0.06); Cl (-1.52, -2.01, -0.07); Cl (0.32, -3.23, -0.06); Cl (2.46, -2.18, 0.08); Cl (4.69, -1.09, 0.03)

Relaxed: 6 Cl2 and 2 Cl
Energy released: 291 kcal/mol, ±2%

Relaxed positions (Å):
Cl (5.65, 0.63, 0.12); Cl (2.95, 2.23, 0.11); Cl (0.55, 4.12, 0.08); Cl (-0.79, 2.65, -0.01); Cl (-3.05, 0.32, -0.15); Cl (-5.30, -1.97, -0.07); Cl (-7.02, -2.95, 0.03); Cl (-8.08, 0.34, -0.03); Cl (-7.93, 2.32, -0.10); Cl (-4.55, 1.63, -0.16); Cl (-2.13, -3.09, -0.06); Cl (-0.14, -3.20, -0.02); Cl (2.56, -1.57, 0.08); Cl (5.50, -1.35, 0.07)

Heated to 2200 K, 1.5 ps at each temperature: 7 Cl2

House of single atoms of F and Li, Li8F8:

Start (Å):
F -4.17 -0.01 -0.01
Li -2.11 -0.04 -0.12
F -0.29 -0.03 -0.00
Li 1.65 -0.02 -0.03
F 3.47 0.02 0.08
Li 4.16 1.35 -0.13
F 4.17 3.47 0.04
Li 4.21 5.34 0.02
F 3.00 6.69 0.02
Li 1.50 8.06 -0.12
F 0.22 9.52 0.10
Li -1.18 8.51 -0.05
F -2.50 7.10 -0.09
Li -4.07 5.78 -0.09
F -4.12 3.88 -0.01
Li -4.19 1.93 -0.07

Relaxed: Li8F8
Energy released: 89 kcal/mol, ±2%

Pair of linked rings of single atoms of H, Na and O, Na7H7O9:

Start (Å):
Na 2.75 1.57 -0.15
O 1.51 2.71 0.01
O -0.05 3.14 -0.10
Na -1.67 2.85 -0.11
O -2.75 1.58 0.07
H -3.14 -0.05 -0.00
Na -2.76 -1.62 -0.00
H -1.69 -2.83 -0.07
H 0.06 -3.14 0.01
H 1.60 -2.85 0.11
H 2.56 -1.66 0.09
O 6.61 -0.01 -0.02
O 6.11 0.00 1.54
O 4.83 0.00 2.70
O 3.25 -0.00 3.13
O 1.50 -0.08 2.85
O 0.54 -0.06 1.66
Na 0.24 -0.07 0.09
Na 0.52 0.04 -1.49
H 1.61 -0.07 -2.95
H 3.27 0.01 -3.14
Na 4.87 0.13 -2.65
Na 6.05 0.02 -1.58

Relaxed: Na7HO9 and 3 H2 (hydrogen)
Energy released: 900 kcal/mol, ±2%

Heated to 2200 K, 1.5 ps at each temperature: Na7HO7, 3 H2 (hydrogen) and O2

Tree of single atoms of F and Li, Li6F6:

Start (Å):
F -0.05 0.03 0.02
Li 0.03 1.94 -0.01
F -0.03 3.76 0.01
Li 0.03 5.81 -0.13
F 0.02 7.66 -0.03
Li -0.06 9.72 0.04
F -4.08 4.14 -0.03
Li -1.96 3.36 0.03
F 2.05 3.41 -0.01
Li 4.14 4.18 0.04
F -2.75 7.62 0.03
Li 2.77 7.65 -0.09

Relaxed: Li6F6
Energy released: 1667 kJ/mol, ±2%

Relaxed positions (Å):
F (1.35, 1.73, 0.04); Li (0.29, 3.14, 0.01); F (-1.35, 3.74, -0.02); Li (-1.71, 5.61, -0.02); F (-0.34, 6.71, -0.03); Li (0.51, 8.22, -0.07); F (-3.45, 5.37, -0.03); Li (-3.09, 3.73, -0.03); F (1.74, 4.36, 0.03); Li (2.60, 2.85, 0.05); F (2.11, 7.72, -0.05); Li (1.45, 6.09, -0.01)

Heated to 2200 K, 1.5 ps at each temperature: Li5F5 and LiF

Wheel of single atoms of O and Si, Si22O5:

Start (Å):
Si (4.84, -0.06, -0.06); Si (4.34, 1.53, 0.08); Si (3.56, 2.95, -0.09); Si (2.43, 4.12, 0.00); Si (0.92, 4.52, -0.04); Si (-0.79, 4.48, -0.08); Si (-2.46, 4.17, -0.03); Si (-3.59, 3.01, -0.03); Si (-4.31, 1.65, -0.00); Si (-4.80, 0.09, 0.02); Si (-4.25, -1.56, 0.08); Si (-3.58, -2.99, -0.02); Si (-2.38, -4.07, -0.06); Si (-0.84, -4.56, 0.09); Si (0.82, -4.61, 0.08); Si (2.27, -4.11, 0.01); Si (3.60, -2.91, 0.05); Si (4.33, -1.54, -0.04); O (-3.13, -0.06, 0.06); O (-1.67, -0.04, 0.05); O (-0.04, -0.05, -0.13); O (1.53, -0.03, 0.11); O (3.30, 0.10, 0.02); Si (0.06, -3.18, -0.13); Si (0.02, -1.50, -0.14); Si (0.00, 1.61, -0.03); Si (-0.04, 3.10, 0.05)

Relaxed: Si22O5
Energy released: 3697 kcal/mol, ±2%

Relaxed positions (Å):
Si (4.30, 0.86, 0.09); Si (3.12, 2.40, -1.27); Si (2.46, 3.98, 0.34); Si (2.69, 1.84, 1.37); Si (0.40, 3.03, 0.28); Si (-1.66, 1.79, -0.31); Si (-1.02, 3.70, -1.61); Si (-2.16, 1.90, -2.60); Si (-1.58, -0.28, -1.61); Si (-4.04, 0.20, -2.33); Si (-3.30, -0.98, -0.10); Si (-3.27, -3.26, -0.33); Si (-2.02, -3.02, 1.51); Si (0.17, -3.28, 0.79); Si (1.72, -3.28, -0.92); Si (3.44, -2.47, 0.54); Si (4.39, -1.13, -1.19); Si (2.32, -0.05, -1.10); O (-4.49, 0.00, -0.72); O (-3.01, -0.37, 1.49); O (-1.82, -1.11, 1.97); O (0.81, -0.70, 2.67); O (2.02, 1.33, -2.02); Si (0.34, -1.10, -0.47); Si (1.67, -1.90, 1.85); Si (-0.32, -0.12, 1.62); Si (-1.04, 2.10, 1.88)